**Bonds broken and formed, calculated (gas phase, 298.15 K, bond dissociation enthalpies in kcal/mol, machine-learned potential, ±0.5 kcal/mol)**

CC(=O)OC(CCl)c1ccc([N+](=O)[O-])cc1 + Cl (hydrogen chloride) → CC(=O)OC(CCl)c1ccc([N+](=O)[O-])cc1Cl + [H][H] (hydrogen): ΔH 16.1 kcal/mol
  broken: C-H in CC(=O)OC(CCl)c1ccc([N+](=O)[O-])cc1 113.6, Cl-H in Cl (hydrogen chloride) 103.0
  formed: C-Cl in CC(=O)OC(CCl)c1ccc([N+](=O)[O-])cc1Cl 96.4, H-H in [H][H] (hydrogen) 104.1

CC(CO)N=[N+]=[N-] + Br (hydrogen bromide) → OCBr + CCN=[N+]=[N-]: ΔH 7.7 kcal/mol
  broken: C-C in CC(CO)N=[N+]=[N-] 79.3, Br-H in Br (hydrogen bromide) 87.2
  formed: C-Br in OCBr 68.7, C-H in CCN=[N+]=[N-] 90.1

CC(=O)CC=NC(C)=O + [H][H] (hydrogen) → CC=NC(C)=O + CC=O (acetaldehyde): ΔH -4.5 kcal/mol
  broken: C-C in CC(=O)CC=NC(C)=O 71.3, H-H in [H][H] (hydrogen) 104.1
  formed: C-H in CC=NC(C)=O 90.8, C-H in CC=O (acetaldehyde) 89.1

CCNc1cccc(N(C)C)c1 + BrBr (bromine) → CN(C)c1cccc(Br)c1 + CCNBr: ΔH 13.9 kcal/mol
  broken: C-N in CCNc1cccc(N(C)C)c1 100.0, Br-Br in BrBr (bromine) 46.0
  formed: C-Br in CN(C)c1cccc(Br)c1 82.3, N-Br in CCNBr 49.8